Torsional profiles (calculated, gas phase, the rest relaxed at each angle, atoms numbered as in the SMILES, hydrogens last, ±0.1 kcal/mol)

CP(C)[C@@H]1CC[C@@H](Br)C1:

C1-P2-C4-C5 angle (degrees): relative energy (kcal/mol)
- -150: 3.6
- -120: 4.4
- -90: 0.8
- -60: 0.5
- -30: 3.7
- 0: 4.7
- 30: 2.1
- 60: 1.8
- 90: 5.4
- 120: 6.6
- 150: 3.5
- 180: 1.7

C=C(C)C=O:

C1-C2-C4-O5 angle (degrees): relative energy (kcal/mol)
- -150: 1.6
- -120: 5.8
- -90: 8.3
- -60: 6.4
- -30: 4.1
- 0: 3.4
- 30: 4.1
- 60: 6.4
- 90: 8.3
- 120: 5.8
- 150: 1.6
- 180: 0.0

O[C@@H]([SiH3])/C=C/Br:

O1-C2-C4-C5 angle (degrees): relative energy (kcal/mol)
- -150: 3.3
- -120: 3.1
- -90: 3.5
- -60: 2.6
- -30: 0.5
- 0: 0.4
- 30: 3.4
- 60: 5.2
- 90: 2.1
- 120: 0.4
- 150: 1.0
- 180: 2.8

C#C[C@@H](C)N=O:

C2-C3-N5-O6 angle (degrees): relative energy (kcal/mol)
- -150: 0.7
- -120: 0.3
- -90: 1.2
- -60: 1.4
- -30: 0.5
- 0: 0.0
- 30: 0.8
- 60: 1.4
- 90: 0.7
- 120: 0.0
- 150: 0.2
- 180: 1.0

CC[C@@H]1CC[C@@H](N(C)C)C1=O:

C5-C6-N7-C8 angle (degrees): relative energy (kcal/mol)
- -150: 2.0
- -120: 5.3
- -90: 2.4
- -60: 1.1
- -30: 4.4
- 0: 8.5
- 30: 4.3
- 60: 0.7
- 90: 0.8
- 120: 3.8
- 150: 2.5
- 180: 0.2

ClC/C=C/Br:

Cl1-C2-C3-C4 angle (degrees): relative energy (kcal/mol)
- -150: 1.4
- -120: 0.0
- -90: 0.9
- -60: 2.5
- -30: 1.5
- 0: 0.5
- 30: 1.5
- 60: 2.5
- 90: 0.9
- 120: 0.0
- 150: 1.4
- 180: 3.0